A relaxed molecule, calculated positions (Å). Atoms in no particular order

16
C6H8O2
C -1.174 -0.014 1.835
H 1.370 -0.907 0.985
H 1.669 0.630 1.829
H -0.055 -0.940 3.518
C -0.137 -0.477 2.546
C 0.271 0.328 -1.516
C 0.905 -0.079 1.518
C -0.297 0.530 0.742
H 0.619 -0.016 -3.580
H -2.243 0.018 1.989
O -0.578 -0.045 -0.539
O 1.195 1.079 -1.337
H -0.094 -1.396 -2.707
H -0.258 1.614 0.645
H -1.098 -0.012 -3.109
C -0.094 -0.314 -2.820

Bonds of each atom but hydrogen, with their lengths:
C1: C5 1.340, C8 1.503, H10 1.081
C5: C1 1.340, H4 1.080, C7 1.517
C6: O11 1.347, O12 1.204, C16 1.499
C7: H2 1.089, H3 1.088, C5 1.517, C8 1.555
C8: C1 1.503, C7 1.555, O11 1.432, H14 1.089
O11: C6 1.347, C8 1.432
O12: C6 1.204
C16: C6 1.499, H9 1.084, H13 1.088, H15 1.088

Double bonds: C1=C5, C6=O12

SMILES: CC(=O)O[C@H]1C=CC1

Atoms in the order of the SMILES: C16, C6, O12, O11, C8, C1, C5, C7